# Molecules in contact, computed (gas phase, best geometry found, against the relaxed molecules far apart, ±0.1 kcal/mol)

pair: interaction energy (kcal/mol), closest contact
c1ccncc1 with OC=O: -12.7, N···H 1.73 Å
CC(=O)OCN with CN(C)C: -4.6, H···N 2.38 Å